Computed tautomeric equilibria (isolated molecules, 298.15 K, ±0.4 kcal/mol)

| tautomer A | tautomer B | ΔH (A to B) (kcal/mol) | ΔG (A to B) (kcal/mol) | B at equilibrium (%) |
| --- | --- | --- | --- | --- |
| CP(C)NC(=S)NCO | CP(C)NC(S)=NCO | 15.7 | 15.2 | <1 |
| CP(C)NC(=S)NCO | CP(C)N=C(S)NCO | 10.3 | 10.2 | <1 |